# Computed bond dissociation enthalpy by substituent (isolated molecules, 298.15 K, ±2 kJ/mol)

substituent: molecule; product; bond dissociation enthalpy (kJ/mol)
ethynyl: C#CCCC(C)OP(=O)(OC)OC; C#CCCC([CH2])OP(=O)(OC)OC + [H]; 426.5
tert-butyl: COP(=O)(OC)OC(C)CCC(C)(C)C; [CH2]C(CCC(C)(C)C)OP(=O)(OC)OC + [H]; 427.9
isopropyl: COP(=O)(OC)OC(C)CCC(C)C; [CH2]C(CCC(C)C)OP(=O)(OC)OC + [H]; 428.7
carboxy: COP(=O)(OC)OC(C)CCC(=O)O; [CH2]C(CCC(=O)O)OP(=O)(OC)OC + [H]; 430.0
cyclopropyl: COP(=O)(OC)OC(C)CCC1CC1; [CH2]C(CCC1CC1)OP(=O)(OC)OC + [H]; 431.0
hydroxy: COP(=O)(OC)OC(C)CCO; [CH2]C(CCO)OP(=O)(OC)OC + [H]; 431.8
H: CCC(C)OP(=O)(OC)OC; [CH2]C(CC)OP(=O)(OC)OC + [H]; 432.1
nitro: COP(=O)(OC)OC(C)CC[N+](=O)[O-]; [CH2]C(CC[N+](=O)[O-])OP(=O)(OC)OC + [H]; 434.0

dimethylamino: CC(=O)NCC#CCN(C)C; [CH2]NC(C)=O + [C]#CCN(C)C; 482.9
amino: CC(=O)NCC#CCN; [CH2]NC(C)=O + [C]#CCN; 483.9
aminomethyl: CC(=O)NCC#CCCN; [CH2]NC(C)=O + [C]#CCCN; 484.5
ethyl: CCCC#CCNC(C)=O; [C]#CCCC + [CH2]NC(C)=O; 485.5
isopropyl: CC(=O)NCC#CCC(C)C; [CH2]NC(C)=O + [C]#CCC(C)C; 485.6
H: CC#CCNC(C)=O; [C]#CC + [CH2]NC(C)=O; 485.7
cyclopropyl: CC(=O)NCC#CCC1CC1; [CH2]NC(C)=O + [C]#CCC1CC1; 485.9
tert-butyl: CC(=O)NCC#CCC(C)(C)C; [CH2]NC(C)=O + [C]#CCC(C)(C)C; 486.1
mercapto: CC(=O)NCC#CCS; [CH2]NC(C)=O + [C]#CCS; 487.9
ethynyl: C#CCC#CCNC(C)=O; [C]#CCC#C + [CH2]NC(C)=O; 488.6
fluoro: CC(=O)NCC#CCF; [CH2]NC(C)=O + [C]#CCF; 489.5
bromo: CC(=O)NCC#CCBr; [CH2]NC(C)=O + [C]#CCBr; 490.3
trifluoromethyl: CC(=O)NCC#CCC(F)(F)F; [CH2]NC(C)=O + [C]#CCC(F)(F)F; 490.5
cyano: CC(=O)NCC#CCC#N; [CH2]NC(C)=O + [C]#CCC#N; 490.7
hydroxymethyl: CC(=O)NCC#CCCO; [CH2]NC(C)=O + [C]#CCCO; 491.4
methoxycarbonyl: COC(=O)CC#CCNC(C)=O; [C]#CCC(=O)OC + [CH2]NC(C)=O; 492.7
carboxy: CC(=O)NCC#CCC(=O)O; [CH2]NC(C)=O + [C]#CCC(=O)O; 493.0
benzyl: CC(=O)NCC#CCCc1ccccc1; [CH2]NC(C)=O + [C]#CCCc1ccccc1; 493.6
nitro: CC(=O)NCC#CC[N+](=O)[O-]; [CH2]NC(C)=O + [C]#CC[N+](=O)[O-]; 495.8
methylsulfonyl: CC(=O)NCC#CCS(C)(=O)=O; [CH2]NC(C)=O + [C]#CCS(C)(=O)=O; 502.8